# Computed geometry and vibrations (isolated molecules, Å, at the energy minimum)

## C=C/C=C(\F)C1CC1, C7H9F

17
C7H9F
C 2.974 -1.308 -0.956
H -3.006 1.807 0.408
H -3.049 -0.705 0.678
H 4.026 -1.207 -1.175
C -2.227 -0.262 0.138
F 0.819 1.650 1.001
H -1.457 0.687 1.981
H -1.846 -0.854 -0.679
H 0.350 -1.326 -0.307
C 2.296 -0.334 -0.336
H -1.785 1.624 -0.936
H 2.486 -2.226 -1.256
C 0.183 0.524 0.599
H 2.804 0.576 -0.044
C -2.203 1.230 -0.022
C -1.247 0.551 0.929
C 0.882 -0.428 -0.024

Harmonic vibrations (cm^-1): 66, 119, 140, 160, 255, 300, 389, 483, 520, 630, 691, 787, 833, 845, 872, 912, 920, 958, 983, 1026, 1056, 1075, 1088, 1130, 1182, 1204, 1216, 1232, 1297, 1326, 1428, 1461, 1473, 1517, 1657, 1736, 3148, 3153, 3158, 3164, 3184, 3198, 3241, 3245, 3254
Zero-point energy: 88.2 kcal/mol
Entropy at 298.15 K (vibrations below 60 cm^-1 counted as 60): 374.3 J/(mol K)
Rotational constants (GHz): 4.187, 1.151, 0.960

## C=C/C=C(/OC(F)(F)F)C1CC1, C8H9F3O

21
C8H9F3O
H -1.553 0.394 1.262
H -0.794 0.386 3.587
C 0.381 -0.266 1.957
H 2.160 0.836 -0.026
C 2.180 0.007 -0.716
F -3.278 0.415 -2.212
C 0.869 -0.668 -1.013
C -2.605 0.344 -1.077
O -1.338 0.014 -1.382
F -2.699 1.529 -0.468
C 1.527 0.204 -2.050
H 1.325 -0.697 1.654
H 3.060 -0.616 -0.661
F -3.203 -0.553 -0.294
C -0.378 -0.186 -0.383
H 1.066 1.160 -2.245
H 0.882 -0.268 4.007
C 0.145 -0.036 3.254
H 1.954 -0.284 -2.911
C -0.598 0.019 0.922
H 0.899 -1.733 -1.205

Harmonic vibrations (cm^-1): 33, 60, 76, 112, 140, 160, 220, 249, 273, 357, 383, 414, 452, 528, 597, 627, 669, 675, 704, 778, 813, 833, 882, 893, 924, 942, 977, 1001, 1026, 1064, 1090, 1109, 1128, 1168, 1207, 1209, 1223, 1227, 1259, 1298, 1323, 1350, 1424, 1476, 1477, 1518, 1651, 1708, 3151, 3151, 3156, 3160, 3194, 3208, 3240, 3248, 3253
Zero-point energy: 99.3 kcal/mol
Entropy at 298.15 K (vibrations below 60 cm^-1 counted as 60): 450.5 J/(mol K)
Rotational constants (GHz): 1.185, 0.687, 0.482

## C=C/C=C(\OC(F)(F)F)C1CC1, C8H9F3O

21
C8H9F3O
H 1.818 -0.901 2.760
C 0.387 -0.061 -0.272
O 0.139 -0.610 -1.542
H 0.261 -2.720 1.941
C -0.389 2.119 -1.153
H -0.282 3.907 -0.034
F -1.789 -1.537 -0.921
C -0.565 3.432 -0.964
C 0.028 -1.694 1.705
F -0.090 -2.813 -1.235
H 0.503 0.323 2.477
C 0.183 1.254 -0.138
H -1.023 -1.457 1.645
H -0.676 1.664 -2.091
C 0.949 -0.616 2.188
C 0.943 -0.983 0.734
F -1.001 -1.825 -2.907
H -0.993 4.058 -1.733
H 0.482 1.707 0.797
C -0.671 -1.680 -1.634
H 1.783 -1.566 0.378

Harmonic vibrations (cm^-1): 32, 73, 76, 107, 144, 159, 184, 242, 300, 357, 364, 446, 501, 524, 585, 613, 631, 674, 735, 782, 823, 844, 882, 906, 929, 935, 968, 999, 1027, 1060, 1089, 1092, 1133, 1181, 1200, 1213, 1215, 1230, 1259, 1287, 1312, 1326, 1424, 1460, 1474, 1516, 1654, 1726, 3148, 3154, 3159, 3167, 3189, 3198, 3243, 3246, 3256
Zero-point energy: 99.3 kcal/mol
Entropy at 298.15 K (vibrations below 60 cm^-1 counted as 60): 449.0 J/(mol K)
Rotational constants (GHz): 1.073, 0.805, 0.518